Calculated positions (Å) and forces (eV/Å, ±0.009), distorted molecules. Atoms in the order of the SMILES, hydrogens last

**CS(=O)(=O)/C=C\C=N\CN**

Energy above the relaxed shape: 4.601 eV

20
positions, forces
C 3.346 0.452 -1.017 -5.334 6.496 2.037
S 2.393 -0.169 0.492 11.145 14.127 6.001
O 3.462 0.034 1.693 -4.116 -1.192 -4.404
O 1.890 -1.350 0.237 -5.409 -10.473 -2.199
C 1.304 1.238 0.833 2.466 -2.100 -0.683
C 0.049 0.985 0.879 -7.410 2.412 0.229
C -0.945 -0.161 0.488 8.824 3.726 1.335
N -2.110 0.023 0.545 -6.810 -0.845 0.290
C -2.789 -1.256 0.188 -3.293 3.887 -3.316
N -3.879 -0.906 -0.933 5.670 -5.744 -1.106
H 2.527 0.696 -1.764 1.103 -1.149 0.362
H 3.678 1.613 -0.784 0.046 -3.476 -0.205
H 3.949 -0.317 -1.153 3.256 -2.797 -1.255
H 1.752 2.187 1.052 0.392 -0.040 0.098
H -0.679 1.929 1.131 1.860 -2.128 -0.377
H -0.437 -0.958 0.156 1.359 -3.458 -1.152
H -3.332 -1.505 1.056 -0.506 -1.001 0.723
H -2.175 -1.967 -0.299 0.729 -0.872 0.185
H -4.408 -0.238 -0.639 -4.049 5.076 2.568
H -3.440 -0.557 -1.799 0.076 -0.448 0.867

**CCCC=C=COC**

Energy above the relaxed shape: 0.566 eV

20
positions, forces
C 0.963 2.005 -0.133 -1.734 -9.200 1.910
C 1.716 1.023 -1.106 -0.009 1.239 0.079
C 1.533 -0.475 -0.864 -0.264 0.257 0.301
C 0.111 -0.920 -1.082 0.026 0.024 -0.031
C -0.641 -1.496 -0.178 -0.044 -0.033 0.052
C -1.362 -2.123 0.723 0.015 0.000 -0.022
O -2.185 -1.547 1.645 0.002 -0.005 0.016
C -2.210 -0.133 1.594 -0.033 0.009 -0.019
H 1.108 2.940 -0.292 0.961 5.959 -1.046
H 1.254 1.656 0.910 -0.169 0.930 -1.023
H -0.127 1.686 -0.180 1.069 0.900 -0.054
H 1.400 1.263 -2.124 0.064 -0.073 -0.079
H 2.780 1.260 -1.046 0.049 -0.079 -0.093
H 2.179 -1.030 -1.547 0.026 0.081 -0.018
H 1.835 -0.730 0.152 0.008 -0.027 0.017
H -0.304 -0.730 -2.069 0.000 0.005 0.002
H -1.364 -3.200 0.808 -0.001 0.011 0.000
H -2.886 0.191 2.379 0.009 -0.006 -0.011
H -1.213 0.277 1.765 0.020 0.006 0.007
H -2.569 0.212 0.623 0.006 0.000 0.013